Computed bond lengths and angles (gas phase, atoms numbered as in the SMILES, hydrogens last)

C=CCCN(C)/C=C\C1CC1:

bond: length (Å)
C1=C2: 1.332
C2-C3: 1.496
C3-C4: 1.526
C4-N5: 1.461
N5-C6: 1.451
N5-C7: 1.406
C7=C8: 1.341
C8-C9: 1.474
C9-C10: 1.504
C10-C11: 1.499
C11-C9: 1.514

angle: value (degrees)
C1-C2-C3: 124.6
C2-C3-C4: 111.2
C3-C4-N5: 112.6
C4-N5-C6: 112.3
C4-N5-C7: 115.7
C6-N5-C7: 113.0
N5-C7-C8: 125.0
C7-C8-C9: 124.9
C8-C9-C10: 119.2
C8-C9-C11: 120.1
C10-C9-C11: 59.6
C9-C10-C11: 60.5
C10-C11-C9: 59.9

C=CCCN(C)/C=C/CCO:

bond: length (Å)
C1=C2: 1.333
C2-C3: 1.498
C3-C4: 1.537
C4-N5: 1.451
N5-C6: 1.442
N5-C7: 1.382
C7=C8: 1.344
C8-C9: 1.500
C9-C10: 1.525
C10-O11: 1.417

angle: value (degrees)
C1-C2-C3: 124.5
C2-C3-C4: 113.1
C3-C4-N5: 115.1
C4-N5-C6: 116.2
C4-N5-C7: 117.2
C6-N5-C7: 117.4
N5-C7-C8: 127.4
C7-C8-C9: 122.1
C8-C9-C10: 111.2
C9-C10-O11: 111.6

C=CCCN(C)/C=C\COC:

bond: length (Å)
C1=C2: 1.332
C2-C3: 1.495
C3-C4: 1.533
C4-N5: 1.446
N5-C6: 1.443
N5-C7: 1.372
C7=C8: 1.349
C8-C9: 1.489
C9-O10: 1.427
O10-C11: 1.407

angle: value (degrees)
C1-C2-C3: 124.2
C2-C3-C4: 112.3
C3-C4-N5: 113.9
C4-N5-C6: 116.1
C4-N5-C7: 119.0
C6-N5-C7: 122.6
N5-C7-C8: 131.3
C7-C8-C9: 128.4
C8-C9-O10: 111.1
C9-O10-C11: 110.9

C=CCCN(C)/C=C/c1ccncc1:

bond: length (Å)
C1=C2: 1.333
C2-C3: 1.497
C3-C4: 1.534
C4-N5: 1.451
N5-C6: 1.443
N5-C7: 1.367
C7=C8: 1.351
C8-C9: 1.456
C9:C10: 1.399
C10:C11: 1.388
C11:N12: 1.335
N12:C13: 1.339
C13:C14: 1.385
C14:C9: 1.401

angle: value (degrees)
C1-C2-C3: 123.9
C2-C3-C4: 112.9
C3-C4-N5: 114.4
C4-N5-C6: 117.0
C4-N5-C7: 118.7
C6-N5-C7: 118.5
N5-C7-C8: 126.5
C7-C8-C9: 124.1
C8-C9-C10: 119.6
C8-C9-C14: 124.7
C10-C9-C14: 115.7
C9-C10-C11: 120.1
C10-C11-N12: 124.1
C11-N12-C13: 115.7